Conformers of COC(=O)[C@H](Br)C(=O)N(/C=N\O)c1onnc1OC (computed, isolated molecules, atoms numbered as in the SMILES, hydrogens last, ±0.004 eV)

conformer: shape | relative energy (eV)
1: C1-O2-C3-O4 -1°; O2-C3-C5-Br6 -90°; C3-C5-C7-O8 118°; C5-C7-N9-C10 171°; C7-N9-C10-N11 158° | 0.000
2: C1-O2-C3-O4 5°; O2-C3-C5-Br6 -164°; C3-C5-C7-O8 14°; C5-C7-N9-C10 -172°; C7-N9-C10-N11 -156° | 0.023
3: C1-O2-C3-O4 -1°; O2-C3-C5-Br6 -94°; C3-C5-C7-O8 117°; C5-C7-N9-C10 171°; C7-N9-C10-N11 159° | 0.027
4: C1-O2-C3-O4 -1°; O2-C3-C5-Br6 -93°; C3-C5-C7-O8 118°; C5-C7-N9-C10 173°; C7-N9-C10-N11 160° | 0.028
5: C1-O2-C3-O4 -3°; O2-C3-C5-Br6 29°; C3-C5-C7-O8 21°; C5-C7-N9-C10 -169°; C7-N9-C10-N11 -158° | 0.053